Conformers of Cl[C@@H]1CCCCC[C@@H]2CCOC[C@H]21, calculated (isolated molecules, atoms numbered as in the SMILES, hydrogens last, ±0.4 kJ/mol)

conformer  shape                                      ΔE (kJ/mol)
1          C7 on C8 equatorial; C2 on C13 equatorial  0.0
2          C7 on C8 equatorial; C2 on C13 equatorial  1.0
3          differs in other angles                    1.2
4          differs in other angles                    6.0
5          differs in other angles                    25.8